Conformers, computed (isolated molecules, atoms numbered as in the SMILES, hydrogens last, machine-learned potential, ±0.004 eV)

NC[C@@H]1CC[C@@H]2CCN[C@H]21:

conformer  shape                                 energy above the lowest (eV)
1          H11-N1-C2-C3 -59°; N1-C2-C3-C4 -62°   0.000
2          H11-N1-C2-C3 177°; N1-C2-C3-C4 -63°   0.002
3          H11-N1-C2-C3 -57°; N1-C2-C3-C4 -177°  0.004
4          H11-N1-C2-C3 77°; N1-C2-C3-C4 64°     0.008
5          H11-N1-C2-C3 159°; N1-C2-C3-C4 57°    0.053

NC[C@@H]1CC[C@H]2CCN[C@@H]21:

conformer  shape                                 energy above the lowest (eV)
1          H11-N1-C2-C3 -73°; N1-C2-C3-C4 -176°  0.000
2          H11-N1-C2-C3 -170°; N1-C2-C3-C4 63°   0.038
3          H11-N1-C2-C3 -54°; N1-C2-C3-C4 -168°  0.080
4          H11-N1-C2-C3 177°; N1-C2-C3-C4 -62°   0.084
5          H11-N1-C2-C3 -60°; N1-C2-C3-C4 65°    0.090

NC[C@@H]1CC[C@H]2CCN[C@H]21:

conformer  shape                                  energy above the lowest (eV)
1          H11-N1-C2-C3 -163°; N1-C2-C3-C4 -168°  0.000
2          H11-N1-C2-C3 -41°; N1-C2-C3-C4 -175°   0.008
3          H11-N1-C2-C3 -59°; N1-C2-C3-C4 -64°    0.010
4          H11-N1-C2-C3 68°; N1-C2-C3-C4 -64°     0.010
5          H11-N1-C2-C3 -69°; N1-C2-C3-C4 -175°   0.056

NC[C@@H]1CC[C@@H]2CCN[C@H]2[C@@H]1O:

conformer  shape                                                                                                                                                                         energy above the lowest (eV)
1          H13-N1-C2-C3 68°; N1-C2-C3-C4 -176°; C10-C11-O12-H30 -82°; C2 on C3 axial; C7 on C6 equatorial; N9 on C10 equatorial; O12 on C11 equatorial; hydrogen bond O12-H···N1 1.93 Å  0.000
2          H13-N1-C2-C3 78°; N1-C2-C3-C4 -62°; C10-C11-O12-H30 38°; C2 on C3 axial; C7 on C6 equatorial; N9 on C10 equatorial; O12 on C11 equatorial                                     0.012
3          H13-N1-C2-C3 178°; N1-C2-C3-C4 172°; C10-C11-O12-H30 174°; hydrogen bond O12-H···N1 2.11 Å                                                                                    0.034
4          H13-N1-C2-C3 82°; N1-C2-C3-C4 72°; C10-C11-O12-H30 42°; C2 on C3 axial; C7 on C6 equatorial; N9 on C10 equatorial; O12 on C11 equatorial                                      0.052
5          H13-N1-C2-C3 62°; N1-C2-C3-C4 170°; C10-C11-O12-H30 173°; hydrogen bond O12-H···N1 2.12 Å                                                                                     0.130

NC[C@@H]1CC[C@H]2CCN[C@@H]2[C@@H]1O:

conformer  shape                                                                                                                                                                          energy above the lowest (eV)
1          H13-N1-C2-C3 170°; N1-C2-C3-C4 64°; C10-C11-O12-H30 -160°; C2 on C3 equatorial; C7 on C6 equatorial; N9 on C10 equatorial; O12 on C11 axial; hydrogen bond O12-H···N1 1.94 Å   0.000
2          H13-N1-C2-C3 167°; N1-C2-C3-C4 177°; C10-C11-O12-H30 38°; C2 on C3 equatorial; C7 on C6 equatorial; N9 on C10 equatorial; O12 on C11 axial; hydrogen bond O12-H···N9 2.26 Å    0.013
3          H13-N1-C2-C3 53°; N1-C2-C3-C4 179°; C10-C11-O12-H30 37°; C2 on C3 equatorial; C7 on C6 equatorial; N9 on C10 equatorial; O12 on C11 axial; hydrogen bond O12-H···N9 2.26 Å     0.030
4          H13-N1-C2-C3 -164°; N1-C2-C3-C4 -169°; C10-C11-O12-H30 40°; C2 on C3 equatorial; C7 on C6 equatorial; N9 on C10 equatorial; O12 on C11 axial; hydrogen bond O12-H···N9 2.28 Å  0.052
5          H13-N1-C2-C3 -168°; N1-C2-C3-C4 -63°; C10-C11-O12-H30 38°; C2 on C3 equatorial; C7 on C6 equatorial; N9 on C10 equatorial; O12 on C11 axial; hydrogen bond O12-H···N9 2.27 Å   0.056

NC[C@@H]1CC[C@H]2CCN[C@@H]2[C@H]1O:

conformer  shape                                                                                                                                                                               energy above the lowest (eV)
1          H13-N1-C2-C3 82°; N1-C2-C3-C4 69°; C10-C11-O12-H30 -35°; C2 on C3 equatorial; C7 on C6 equatorial; N9 on C10 equatorial; O12 on C11 equatorial                                      0.000
2          H13-N1-C2-C3 -50°; N1-C2-C3-C4 -165°; C10-C11-O12-H30 -36°; C2 on C3 equatorial; C7 on C6 equatorial; N9 on C10 equatorial; O12 on C11 equatorial; hydrogen bond N1-H···O12 2.19 Å  0.013
3          H13-N1-C2-C3 78°; N1-C2-C3-C4 -62°; C10-C11-O12-H30 -36°; C2 on C3 equatorial; C7 on C6 equatorial; N9 on C10 equatorial; O12 on C11 equatorial                                     0.021
4          H13-N1-C2-C3 -54°; N1-C2-C3-C4 67°; C10-C11-O12-H30 -37°; C2 on C3 equatorial; C7 on C6 equatorial; N9 on C10 equatorial; O12 on C11 equatorial                                     0.026
5          H13-N1-C2-C3 -61°; N1-C2-C3-C4 -65°; C10-C11-O12-H30 -37°; C2 on C3 equatorial; C7 on C6 equatorial; N9 on C10 equatorial; O12 on C11 equatorial                                    0.028